**Conformers of COC(=O)n1cc(SC)nc1O[C@H](C#N)CCc1ncccn1 (computed, gas phase, atoms numbered as in the SMILES, hydrogens last, ±0.004 eV)**

conformer: shape | energy above the lowest (eV)
- 1: C1-O2-C3-O4 -2°; O2-C3-N5-C6 -178°; C6-C7-S8-C9 -132°; N10-C11-O12-C13 17°; C11-O12-C13-C14 -112° | 0.000
- 2: C1-O2-C3-O4 0°; O2-C3-N5-C6 174°; C6-C7-S8-C9 137°; N10-C11-O12-C13 6°; C11-O12-C13-C14 -89° | 0.043
- 3: C1-O2-C3-O4 0°; O2-C3-N5-C6 175°; C6-C7-S8-C9 0°; N10-C11-O12-C13 5°; C11-O12-C13-C14 -89° | 0.052
- 4: C1-O2-C3-O4 0°; O2-C3-N5-C6 2°; C6-C7-S8-C9 -132°; N10-C11-O12-C13 1°; C11-O12-C13-C14 -76° | 0.084
- 5: C1-O2-C3-O4 -1°; O2-C3-N5-C6 -4°; C6-C7-S8-C9 138°; N10-C11-O12-C13 4°; C11-O12-C13-C14 -88° | 0.086